Conformers, calculated (gas phase, atoms numbered as in the SMILES, hydrogens last, from a machine-learned potential, ±0.4 kJ/mol):

N#CC/C=C/C=C/C=C/CCO

conformer	shape	energy above the lowest (kJ/mol)
1	C2-C3-C4-C5 0°; C4-C5-C6-C7 -180°; C6-C7-C8-C9 180°; C8-C9-C10-C11 -125°; C9-C10-C11-O12 -62°	0.0
2	C2-C3-C4-C5 -1°; C4-C5-C6-C7 -180°; C6-C7-C8-C9 -180°; C8-C9-C10-C11 -1°; C9-C10-C11-O12 178°	2.8
3	C2-C3-C4-C5 -123°; C4-C5-C6-C7 180°; C6-C7-C8-C9 -179°; C8-C9-C10-C11 111°; C9-C10-C11-O12 62°	2.9
4	C2-C3-C4-C5 -122°; C4-C5-C6-C7 -180°; C6-C7-C8-C9 -179°; C8-C9-C10-C11 117°; C9-C10-C11-O12 180°	3.0
5	C2-C3-C4-C5 -122°; C4-C5-C6-C7 -179°; C6-C7-C8-C9 -180°; C8-C9-C10-C11 -4°; C9-C10-C11-O12 64°	5.4

N#CC/C=C/C=C/C=C\CCO

conformer	shape	energy above the lowest (kJ/mol)
1	C2-C3-C4-C5 0°; C4-C5-C6-C7 -180°; C6-C7-C8-C9 -179°; C8-C9-C10-C11 -99°; C9-C10-C11-O12 64°	0.0
2	C2-C3-C4-C5 -122°; C4-C5-C6-C7 -179°; C6-C7-C8-C9 -179°; C8-C9-C10-C11 -96°; C9-C10-C11-O12 64°	2.3
3	C2-C3-C4-C5 0°; C4-C5-C6-C7 180°; C6-C7-C8-C9 -180°; C8-C9-C10-C11 87°; C9-C10-C11-O12 59°	5.7
4	C2-C3-C4-C5 121°; C4-C5-C6-C7 179°; C6-C7-C8-C9 179°; C8-C9-C10-C11 -119°; C9-C10-C11-O12 -63°	9.3
5	C2-C3-C4-C5 -122°; C4-C5-C6-C7 -180°; C6-C7-C8-C9 180°; C8-C9-C10-C11 -118°; C9-C10-C11-O12 -62°	9.5

N#CC/C=C/C=C\C=C/CCO

conformer	shape	energy above the lowest (kJ/mol)
1	C2-C3-C4-C5 0°; C4-C5-C6-C7 179°; C6-C7-C8-C9 -177°; C8-C9-C10-C11 -104°; C9-C10-C11-O12 -180°	0.0
2	C2-C3-C4-C5 0°; C4-C5-C6-C7 -180°; C6-C7-C8-C9 179°; C8-C9-C10-C11 -119°; C9-C10-C11-O12 -63°	0.0
3	C2-C3-C4-C5 -125°; C4-C5-C6-C7 178°; C6-C7-C8-C9 -178°; C8-C9-C10-C11 83°; C9-C10-C11-O12 59°	3.4
4	C2-C3-C4-C5 -123°; C4-C5-C6-C7 -180°; C6-C7-C8-C9 178°; C8-C9-C10-C11 105°; C9-C10-C11-O12 177°	3.5
5	C2-C3-C4-C5 -123°; C4-C5-C6-C7 180°; C6-C7-C8-C9 -179°; C8-C9-C10-C11 -107°; C9-C10-C11-O12 -175°	4.3

N#CC/C=C/C=C\C=C/CN

conformer	shape	energy above the lowest (kJ/mol)
1	C2-C3-C4-C5 123°; C4-C5-C6-C7 179°; C6-C7-C8-C9 180°; C8-C9-C10-N11 126°; C9-C10-N11-H22 176°	0.0
2	C2-C3-C4-C5 123°; C4-C5-C6-C7 -180°; C6-C7-C8-C9 -179°; C8-C9-C10-N11 -124°; C9-C10-N11-H22 66°	0.1
3	C2-C3-C4-C5 2°; C4-C5-C6-C7 174°; C6-C7-C8-C9 -57°; C8-C9-C10-N11 128°; C9-C10-N11-H22 62°	1.7
4	C2-C3-C4-C5 -1°; C4-C5-C6-C7 179°; C6-C7-C8-C9 177°; C8-C9-C10-N11 121°; C9-C10-N11-H22 174°	1.9
5	C2-C3-C4-C5 7°; C4-C5-C6-C7 176°; C6-C7-C8-C9 -51°; C8-C9-C10-N11 -133°; C9-C10-N11-H22 -173°	3.3

N#CC/C=C/C=C\C=C\CN

conformer	shape	energy above the lowest (kJ/mol)
1	C2-C3-C4-C5 0°; C4-C5-C6-C7 -180°; C6-C7-C8-C9 -180°; C8-C9-C10-N11 124°; C9-C10-N11-H22 175°	0.0
2	C2-C3-C4-C5 3°; C4-C5-C6-C7 -179°; C6-C7-C8-C9 -179°; C8-C9-C10-N11 -4°; C9-C10-N11-H22 -69°	1.6
3	C2-C3-C4-C5 -122°; C4-C5-C6-C7 -180°; C6-C7-C8-C9 180°; C8-C9-C10-N11 -125°; C9-C10-N11-H22 67°	4.6
4	C2-C3-C4-C5 -123°; C4-C5-C6-C7 -180°; C6-C7-C8-C9 180°; C8-C9-C10-N11 0°; C9-C10-N11-H22 -59°	4.9
5	C2-C3-C4-C5 -123°; C4-C5-C6-C7 -179°; C6-C7-C8-C9 179°; C8-C9-C10-N11 116°; C9-C10-N11-H22 63°	5.0

N#CC/C=C/C=C/C=C/Cc1ccccc1

conformer	shape	energy above the lowest (kJ/mol)
1	C2-C3-C4-C5 2°; C4-C5-C6-C7 -179°; C6-C7-C8-C9 -180°; C8-C9-C10-C11 -1°; C9-C10-C11-C12 -89°	0.0
2	C2-C3-C4-C5 1°; C4-C5-C6-C7 180°; C6-C7-C8-C9 -180°; C8-C9-C10-C11 -118°; C9-C10-C11-C12 58°	1.0
3	C2-C3-C4-C5 -122°; C4-C5-C6-C7 -180°; C6-C7-C8-C9 -180°; C8-C9-C10-C11 0°; C9-C10-C11-C12 -89°	3.0
4	C2-C3-C4-C5 -122°; C4-C5-C6-C7 -179°; C6-C7-C8-C9 -178°; C8-C9-C10-C11 122°; C9-C10-C11-C12 -49°	4.1
5	C2-C3-C4-C5 -123°; C4-C5-C6-C7 -180°; C6-C7-C8-C9 -179°; C8-C9-C10-C11 120°; C9-C10-C11-C12 -75°	4.3